**Enthalpies of isomers, calculated (gas phase, 298.15 K)**

**C13H19NO6S2 (±1.3 kJ/mol)**

| isomer | enthalpy above the lowest of these (kJ/mol) |
| --- | --- |
| CO[C@@H]1CC[C@@H](S(=O)(=O)c2cc(O)cs2)[C@H](O)[C@H](/C=N\O)C1 | 0.0 |
| CO[C@@H]1CC[C@H](S(=O)(=O)c2cc(O)cs2)[C@@H](O)[C@@H](/C=N\O)C1 | 5.8 |
| CO[C@@H]1CC[C@@H](S(=O)(=O)c2cc(O)cs2)[C@@H](O)[C@H](/C=N\O)C1 | 11.7 |
| CO[C@@H]1CC[C@@H](S(=O)(=O)c2cc(O)cs2)[C@@H](O)[C@H](/C=N/O)C1 | 15.0 |

**C17H28ClN3SSi (±1.4 kJ/mol)**

| isomer | enthalpy above the lowest of these (kJ/mol) |
| --- | --- |
| Cc1c(Cl)cc(/N=C/[C@@H]2C[C@H](NN)CS2)cc1CC[Si](C)(C)C | 0.0 |
| Cc1c(Cl)cc(/N=C/[C@@H]2C[C@@H](NN)CS2)cc1CC[Si](C)(C)C | 0.4 |
| Cc1c(Cl)cc(/N=C\[C@@H]2C[C@H](NN)CS2)cc1CC[Si](C)(C)C | 1.6 |
| Cc1c(Cl)cc(/N=C\[C@@H]2C[C@@H](NN)CS2)cc1CC[Si](C)(C)C | 2.5 |

**C15H20N2O3S3 (±4 kJ/mol)**

| isomer | enthalpy above the lowest of these (kJ/mol) |
| --- | --- |
| COC(=O)[C@@H](S)S[C@H]1CCC[C@@H](C(=O)Nc2ccccn2)SC1 | 0.0 |
| CS[C@@]12CSO[C@@H]1C[C@@H](CNc1cccnc1C(C)=O)[C@@H](O)S2 | 115.7 |
| O=S(=O)(NCOc1ccnc2c1CSCC2)[C@H]1[C@@H]2CCSC[C@@H]21 | 164.8 |
| C[C@@H]([C@H]1CCCS1)N(Cc1cscc1S(N)(=O)=O)c1ccoc1 | 172.7 |

**C12H15N (±1 kJ/mol)**

| isomer | enthalpy above the lowest of these (kJ/mol) |
| --- | --- |
| C=C(C)c1cccc(/C=C/CN)c1 | 0.0 |
| C=C(C)c1cccc(/C=C\CN)c1 | 8.6 |

**C9H16O (±1.9 kJ/mol)**

| isomer | enthalpy above the lowest of these (kJ/mol) |
| --- | --- |
| C[C@@H]1CCC[C@H](C2CC2)O1 | 0.0 |
| CC(C)(C)/C=C/C=C/CO | 12.8 |

**C14H20N4O6 (±4 kJ/mol)**

| isomer | enthalpy above the lowest of these (kJ/mol) |
| --- | --- |
| CC(=O)[C@@H]1[C@H](NO)CC[C@@H](O)C[C@](O)(C(=O)n2cncn2)[C@H]1C=O | 0.0 |
| O=C(OC/C=N/O)c1nnc(O[C@@H]2CCC[C@@H]3CN[C@@H](O)[C@H]3C2)o1 | 35.9 |